Conformers of C[Si](C)(C)[C@]1(S(=O)(=O)NC=O)C[C@@H](NO)CCS1, computed (gas phase, atoms numbered as in the SMILES, hydrogens last, machine-learned potential, ±0.004 eV)

conformer: shape | ΔE (eV)
1: C1-Si2-C5-S6 -154°; Si2-C5-S6-O7 75°; C5-S6-N9-C10 -88°; S6-N9-C10-O11 175°; C12-C13-N14-O15 -76°; Si2 on C5 axial; S6 on C5 equatorial; N14 on C13 equatorial | 0.000
2: C1-Si2-C5-S6 163°; Si2-C5-S6-O7 51°; C5-S6-N9-C10 -85°; S6-N9-C10-O11 169°; C12-C13-N14-O15 -58° | 0.001
3: C1-Si2-C5-S6 -74°; Si2-C5-S6-O7 36°; C5-S6-N9-C10 -102°; S6-N9-C10-O11 -179°; C12-C13-N14-O15 -172°; Si2 on C5 equatorial; S6 on C5 axial; N14 on C13 axial; hydrogen bond N14-H···O8 2.07 Å | 0.003
4: C1-Si2-C5-S6 -76°; Si2-C5-S6-O7 -95°; C5-S6-N9-C10 -83°; S6-N9-C10-O11 165°; C12-C13-N14-O15 109°; Si2 on C5 equatorial; S6 on C5 axial; N14 on C13 axial; hydrogen bond N9-H···O15 1.84 Å; hydrogen bond N14-H···O7 2.21 Å | 0.004
5: C1-Si2-C5-S6 45°; Si2-C5-S6-O7 -56°; C5-S6-N9-C10 -112°; S6-N9-C10-O11 179°; C12-C13-N14-O15 -59° | 0.052